Bond lengths and angles (computed, isolated molecules, atoms numbered as in the SMILES, hydrogens last)

**O=C(C[C@H]1CO1)[C@H](O)C1CC1**

bond: length (Å)
O1=C2: 1.214
C2-C3: 1.511
C3-C4: 1.507
C4-C5: 1.460
C5-O6: 1.432
C2-C7: 1.521
C7-O8: 1.404
C7-C9: 1.508
C9-C10: 1.499
C10-C11: 1.502
O6-C4: 1.431
C11-C9: 1.505
C3-H12: 1.089
C3-H13: 1.089
C4-H14: 1.085
C5-H15: 1.082
C5-H16: 1.083
C7-H17: 1.097
O8-H18: 0.967
C9-H19: 1.083
C10-H20: 1.078
C10-H21: 1.080
C11-H22: 1.081
C11-H23: 1.079

angle: value (degrees)
O1-C2-C3: 121.5
O1-C2-C7: 119.8
C3-C2-C7: 118.7
C2-C3-C4: 110.4
C3-C4-C5: 121.2
C3-C4-O6: 116.0
C5-C4-O6: 59.4
C4-C5-O6: 59.3
C5-O6-C4: 61.4
C2-C7-O8: 109.6
C2-C7-C9: 110.9
O8-C7-C9: 111.1
C7-C9-C10: 117.6
C7-C9-C11: 119.4

**O=C(C[C@H]1CO1)[C@@H](O)C1CC1**

bond: length (Å)
O1=C2: 1.214
C2-C3: 1.512
C3-C4: 1.506
C4-C5: 1.459
C5-O6: 1.432
C2-C7: 1.516
C7-O8: 1.400
C7-C9: 1.518
C9-C10: 1.499
C10-C11: 1.505
O6-C4: 1.428
C11-C9: 1.498
C3-H12: 1.089
C3-H13: 1.091
C4-H14: 1.084
C5-H15: 1.082
C5-H16: 1.083
C7-H17: 1.096
O8-H18: 0.967
C9-H19: 1.081
C10-H20: 1.079
C10-H21: 1.080
C11-H22: 1.079
C11-H23: 1.079

angle: value (degrees)
O1-C2-C3: 120.9
O1-C2-C7: 120.0
C3-C2-C7: 119.1
C2-C3-C4: 111.0
C3-C4-C5: 121.1
C3-C4-O6: 116.1
C5-C4-O6: 59.4
C4-C5-O6: 59.2
C5-O6-C4: 61.4
C2-C7-O8: 109.8
C2-C7-C9: 108.0
O8-C7-C9: 112.1
C7-C9-C10: 119.0
C7-C9-C11: 119.4

**O=C(C[C@H]1CO1)[C@@H](O)C1CCC1**

bond: length (Å)
O1=C2: 1.214
C2-C3: 1.513
C3-C4: 1.505
C4-C5: 1.459
C5-O6: 1.432
C2-C7: 1.512
C7-O8: 1.402
C7-C9: 1.527
C9-C10: 1.544
C10-C11: 1.545
C11-C12: 1.545
O6-C4: 1.429
C12-C9: 1.544
C3-H13: 1.089
C3-H14: 1.092
C4-H15: 1.084
C5-H16: 1.082
C5-H17: 1.083
C7-H18: 1.097
O8-H19: 0.967
C9-H20: 1.091
C10-H21: 1.087
C10-H22: 1.089
C11-H23: 1.087
C11-H24: 1.089
C12-H25: 1.088
C12-H26: 1.088

angle: value (degrees)
O1-C2-C3: 120.9
O1-C2-C7: 120.1
C3-C2-C7: 119.0
C2-C3-C4: 110.9
C3-C4-C5: 121.0
C3-C4-O6: 115.9
C5-C4-O6: 59.4
C4-C5-O6: 59.2
C5-O6-C4: 61.3
C2-C7-O8: 110.0
C2-C7-C9: 108.9
O8-C7-C9: 111.7
C7-C9-C10: 118.2
C7-C9-C12: 117.5

**O=C(C[C@H]1CO1)[C@H](O)S**

bond: length (Å)
O1=C2: 1.213
C2-C3: 1.507
C3-C4: 1.507
C4-C5: 1.460
C5-O6: 1.432
C2-C7: 1.519
C7-O8: 1.383
C7-S9: 1.835
O6-C4: 1.431
C3-H10: 1.089
C3-H11: 1.089
C4-H12: 1.084
C5-H13: 1.081
C5-H14: 1.083
C7-H15: 1.090
O8-H16: 0.968
S9-H17: 1.339

angle: value (degrees)
O1-C2-C3: 122.8
O1-C2-C7: 118.9
C3-C2-C7: 118.4
C2-C3-C4: 108.7
C3-C4-C5: 121.2
C3-C4-O6: 115.3
C5-C4-O6: 59.4
C4-C5-O6: 59.3
C5-O6-C4: 61.3
C2-C7-O8: 110.9
C2-C7-S9: 106.5
O8-C7-S9: 114.1

**O=C(C[C@H]1CO1)[C@H](O)c1ccco1**

bond: length (Å)
O1=C2: 1.212
C2-C3: 1.506
C3-C4: 1.508
C4-C5: 1.460
C5-O6: 1.435
C2-C7: 1.530
C7-O8: 1.395
C7-C9: 1.496
C9:C10: 1.356
C10:C11: 1.433
C11:C12: 1.354
C12:O13: 1.363
O6-C4: 1.422
O13:C9: 1.362
C3-H14: 1.088
C3-H15: 1.091
C4-H16: 1.084
C5-H17: 1.083
C5-H18: 1.082
C7-H19: 1.098
O8-H20: 0.969
C10-H21: 1.075
C11-H22: 1.075
C12-H23: 1.074

angle: value (degrees)
O1-C2-C3: 122.2
O1-C2-C7: 118.9
C3-C2-C7: 118.9
C2-C3-C4: 109.6
C3-C4-C5: 120.8
C3-C4-O6: 115.6
C5-C4-O6: 59.7
C4-C5-O6: 58.8
C5-O6-C4: 61.5
C2-C7-O8: 109.6
C2-C7-C9: 110.3
O8-C7-C9: 110.6
C7-C9-C10: 132.6
C7-C9-O13: 116.8

**O=C(C[C@H]1CO1)[C@@H](O)c1ccncc1**

bond: length (Å)
O1=C2: 1.213
C2-C3: 1.509
C3-C4: 1.510
C4-C5: 1.460
C5-O6: 1.436
C2-C7: 1.531
C7-O8: 1.398
C7-C9: 1.512
C9:C10: 1.391
C10:C11: 1.389
C11:N12: 1.335
N12:C13: 1.336
C13:C14: 1.390
O6-C4: 1.428
C14:C9: 1.389
C3-H15: 1.089
C3-H16: 1.091
C4-H17: 1.084
C5-H18: 1.081
C5-H19: 1.084
C7-H20: 1.096
O8-H21: 0.968
C10-H22: 1.082
C11-H23: 1.083
C13-H24: 1.082
C14-H25: 1.080

angle: value (degrees)
O1-C2-C3: 121.4
O1-C2-C7: 118.5
C3-C2-C7: 120.1
C2-C3-C4: 114.2
C3-C4-C5: 123.2
C3-C4-O6: 117.6
C5-C4-O6: 59.6
C4-C5-O6: 59.1
C5-O6-C4: 61.3
C2-C7-O8: 109.2
C2-C7-C9: 111.0
O8-C7-C9: 111.6
C7-C9-C10: 121.0
C7-C9-C14: 121.0